Molecules relaxed and distorted, calculated positions (Å). Atoms in the order of the SMILES, hydrogens last

C=C/C=C(/C(=O)C(C)=O)C(C)(C)C

11.120 eV higher:
Positions:
C1 1.866 2.989 0.598
C2 0.953 2.290 0.105
C3 0.965 0.885 0.499
C4 -0.056 0.147 -0.138
C5 0.048 -1.226 0.804
O6 -0.740 -2.211 1.069
C7 1.725 -1.721 1.268
C8 1.401 -2.318 2.706
O9 2.547 -1.599 0.588
C10 -1.364 -0.017 -0.908
C11 -0.982 1.125 -1.956
C12 -2.541 0.114 -0.341
C13 -0.983 -1.030 -2.040
H14 2.023 4.041 0.564
H15 2.552 2.495 1.157
H16 0.186 2.816 -0.733
H17 1.678 0.517 1.336
H18 2.448 -2.629 2.804
H19 1.044 -3.333 2.550
H20 1.106 -1.847 3.342
H21 -1.583 1.077 -2.822
H22 -1.285 2.089 -1.316
H23 0.109 1.402 -2.297
H24 -3.121 0.093 -1.159
H25 -2.479 -0.907 0.397
H26 -2.559 0.861 0.466
H27 -1.099 -2.063 -1.560
H28 -0.034 -1.287 -2.488
H29 -1.791 -0.997 -2.697

Relaxed:
Positions:
C1 1.972 3.062 0.666
C2 1.010 2.321 0.097
C3 0.893 0.906 0.404
C4 0.023 -0.050 -0.005
C5 0.183 -1.337 0.725
O6 -0.710 -2.146 0.899
C7 1.563 -1.756 1.269
C8 1.562 -2.393 2.627
O9 2.545 -1.662 0.569
C10 -1.119 0.031 -1.014
C11 -1.056 1.267 -1.912
C12 -2.467 0.049 -0.280
C13 -1.049 -1.195 -1.938
H14 2.069 4.116 0.452
H15 2.683 2.623 1.353
H16 0.322 2.793 -0.582
H17 1.647 0.587 1.116
H18 2.576 -2.668 2.900
H19 0.915 -3.269 2.614
H20 1.144 -1.700 3.359
H21 -1.775 1.138 -2.722
H22 -1.335 2.174 -1.379
H23 -0.070 1.401 -2.357
H24 -3.274 0.117 -1.012
H25 -2.609 -0.849 0.313
H26 -2.531 0.919 0.376
H27 -1.170 -2.125 -1.391
H28 -0.097 -1.220 -2.471
H29 -1.848 -1.129 -2.677

O=C1N[C@@H]([SiH3])[C@H]1CO

0.312 eV higher:
Positions:
O1 1.297 -1.986 1.376
C2 1.166 -0.878 0.954
N3 1.771 -0.224 -0.036
C4 0.710 0.845 -0.096
Si5 -0.181 0.906 -1.767
C6 0.101 0.214 1.162
C7 -1.322 -0.300 1.027
O8 -1.518 -1.108 -0.182
H9 2.453 -0.559 -0.786
H10 1.161 1.807 0.116
H11 -0.114 -0.363 -2.482
H12 -1.574 1.382 -1.563
H13 0.478 2.002 -2.546
H14 0.255 0.729 2.048
H15 -1.576 -0.908 1.880
H16 -2.022 0.483 0.955
H17 -1.005 -1.916 -0.025

Relaxed:
Positions:
O1 1.304 -2.039 1.375
C2 1.145 -0.931 0.929
N3 1.784 -0.214 -0.041
C4 0.751 0.849 -0.116
Si5 -0.199 0.938 -1.757
C6 0.091 0.170 1.124
C7 -1.329 -0.334 1.014
O8 -1.502 -1.108 -0.164
H9 2.434 -0.545 -0.737
H10 1.169 1.829 0.120
H11 -0.123 -0.335 -2.490
H12 -1.589 1.375 -1.535
H13 0.478 1.973 -2.569
H14 0.239 0.734 2.044
H15 -1.581 -0.912 1.904
H16 -2.028 0.497 0.935
H17 -1.043 -1.944 -0.036

C(=C/[C@@H]1C[C@@H]1c1cccs1)/c1cccs1

Relaxed:
Positions:
C1 -0.555 -0.718 1.657
C2 -0.207 -1.548 0.660
C3 -0.746 -1.514 -0.716
C4 -0.059 -2.289 -1.801
C5 0.033 -0.791 -1.815
C6 1.313 -0.127 -1.498
C7 2.587 -0.611 -1.618
C8 3.580 0.320 -1.204
C9 3.040 1.499 -0.778
S10 1.330 1.477 -0.866
C11 -1.477 0.401 1.628
C12 -1.820 1.161 2.724
C13 -2.712 2.218 2.423
C14 -3.037 2.259 1.096
S15 -2.262 1.015 0.215
H16 -0.091 -0.871 2.624
H17 0.538 -2.303 0.880
H18 -1.821 -1.422 -0.800
H19 0.830 -2.832 -1.513
H20 -0.664 -2.765 -2.556
H21 -0.586 -0.282 -2.543
H22 2.804 -1.596 -2.002
H23 4.641 0.125 -1.228
H24 3.554 2.375 -0.420
H25 -1.431 0.954 3.710
H26 -3.095 2.916 3.151
H27 -3.690 2.950 0.592

0.584 eV higher:
Positions:
C1 -0.547 -0.749 1.667
C2 -0.221 -1.538 0.615
C3 -0.733 -1.516 -0.729
C4 -0.073 -2.263 -1.825
C5 0.020 -0.773 -1.821
C6 1.248 -0.129 -1.521
C7 2.570 -0.592 -1.587
C8 3.588 0.342 -1.226
C9 3.056 1.522 -0.751
S10 1.361 1.467 -0.901
C11 -1.482 0.429 1.640
C12 -1.814 1.168 2.746
C13 -2.722 2.181 2.418
C14 -3.034 2.259 1.072
S15 -2.227 1.008 0.173
H16 -0.076 -0.876 2.637
H17 0.544 -2.304 0.887
H18 -1.835 -1.447 -0.793
H19 0.823 -2.834 -1.503
H20 -0.664 -2.760 -2.529
H21 -0.565 -0.302 -2.543
H22 2.826 -1.597 -2.020
H23 4.660 0.138 -1.233
H24 3.549 2.385 -0.415
H25 -1.431 0.932 3.687
H26 -3.108 2.926 3.146
H27 -3.694 2.965 0.608

CC(=O)NCC(=S)CF

1.386 eV higher:
Positions:
C1 1.755 2.526 -0.566
C2 0.989 1.280 -0.961
O3 0.890 0.993 -2.092
N4 0.532 0.617 0.112
C5 -0.342 -0.650 -0.242
C6 -0.945 -1.205 0.927
S7 -0.814 -0.605 2.419
C8 -1.806 -2.429 0.678
F9 -1.685 -2.827 -0.648
H10 1.285 3.348 -0.836
H11 2.630 2.576 -0.947
H12 1.896 2.678 0.587
H13 0.555 0.893 1.052
H14 0.324 -1.393 -0.738
H15 -1.060 -0.385 -0.973
H16 -1.480 -3.264 1.270
H17 -2.785 -2.198 0.967

Relaxed:
Positions:
C1 1.765 2.548 -0.507
C2 1.033 1.304 -0.941
O3 0.921 0.984 -2.112
N4 0.490 0.559 0.057
C5 -0.278 -0.609 -0.250
C6 -0.956 -1.188 0.951
S7 -0.849 -0.609 2.460
C8 -1.796 -2.412 0.691
F9 -1.763 -2.781 -0.639
H10 1.200 3.414 -0.846
H11 2.734 2.568 -0.997
H12 1.898 2.608 0.571
H13 0.550 0.846 1.020
H14 0.342 -1.390 -0.700
H15 -1.037 -0.388 -1.007
H16 -1.426 -3.245 1.287
H17 -2.830 -2.207 0.965

[C-]#[N+]CNC(C)=O

Relaxed:
Positions:
C1 -2.354 -2.049 1.287
N2 -1.330 -1.488 1.371
C3 -0.095 -0.771 1.481
N4 0.002 0.292 0.530
C5 0.604 0.078 -0.687
C6 0.487 1.212 -1.671
O7 1.195 -0.950 -0.936
H8 -0.025 -0.384 2.492
H9 0.720 -1.462 1.287
H10 -0.589 1.094 0.644
H11 0.109 2.128 -1.222
H12 1.464 1.395 -2.107
H13 -0.186 0.903 -2.468

0.214 eV higher:
Positions:
C1 -2.336 -2.082 1.289
N2 -1.300 -1.463 1.366
C3 -0.109 -0.795 1.490
N4 0.015 0.298 0.545
C5 0.605 0.062 -0.656
C6 0.494 1.200 -1.687
O7 1.193 -0.945 -0.940
H8 -0.035 -0.356 2.494
H9 0.709 -1.472 1.281
H10 -0.585 1.105 0.632
H11 0.098 2.094 -1.207
H12 1.499 1.365 -2.088
H13 -0.210 0.883 -2.442

N/C=C\C(=O)O

0.148 eV higher:
Positions:
N1 1.344 -0.445 -1.143
C2 0.610 0.662 -0.914
C3 -0.370 0.808 0.023
C4 -0.741 -0.306 0.911
O5 -0.246 -1.409 0.913
O6 -1.718 0.029 1.782
H7 1.988 -0.499 -1.829
H8 1.116 -1.278 -0.566
H9 0.835 1.525 -1.544
H10 -0.887 1.726 0.131
H11 -1.868 -0.741 2.317

Relaxed:
Positions:
N1 1.313 -0.470 -1.120
C2 0.588 0.645 -0.918
C3 -0.388 0.797 0.015
C4 -0.738 -0.284 0.899
O5 -0.232 -1.396 0.905
O6 -1.717 0.036 1.774
H7 2.000 -0.507 -1.844
H8 1.113 -1.275 -0.547
H9 0.830 1.475 -1.567
H10 -0.907 1.736 0.099
H11 -1.860 -0.758 2.304

COP(=O)(OC)Oc1ncccc1S(C)(=O)=O

2.477 eV higher:
Positions:
C1 2.389 2.394 0.751
O2 2.040 1.346 1.682
P3 1.717 -0.060 1.088
O4 2.633 -0.629 0.116
O5 1.455 -0.871 2.394
C6 1.808 -2.266 2.447
O7 0.251 0.270 0.474
C8 -0.402 -0.583 -0.349
N9 -0.222 -1.877 -0.184
C10 -0.897 -2.701 -0.997
C11 -1.780 -2.266 -1.972
C12 -1.978 -0.898 -2.117
C13 -1.272 -0.032 -1.297
S14 -1.470 1.714 -1.509
C15 -2.168 2.243 0.021
O16 -2.455 1.887 -2.535
O17 0.209 2.497 -1.685
H18 1.569 2.569 0.058
H19 2.575 3.275 1.353
H20 3.285 2.111 0.205
H21 1.060 -2.847 1.917
H22 2.784 -2.421 1.995
H23 1.827 -2.527 3.499
H24 -0.716 -3.757 -0.847
H25 -2.298 -2.976 -2.597
H26 -2.653 -0.488 -2.854
H27 -1.479 2.003 0.825
H28 -2.293 3.320 -0.073
H29 -3.132 1.758 0.153

Relaxed:
Positions:
C1 2.389 2.394 0.751
O2 2.040 1.346 1.682
P3 1.717 -0.060 1.088
O4 2.633 -0.629 0.116
O5 1.455 -0.871 2.394
C6 1.808 -2.266 2.447
O7 0.251 0.270 0.474
C8 -0.402 -0.583 -0.349
N9 -0.222 -1.877 -0.184
C10 -0.897 -2.701 -0.997
C11 -1.780 -2.266 -1.972
C12 -1.978 -0.898 -2.117
C13 -1.272 -0.032 -1.297
S14 -1.470 1.714 -1.509
C15 -2.168 2.243 0.021
O16 -2.455 1.887 -2.535
O17 -0.179 2.317 -1.644
H18 1.569 2.569 0.058
H19 2.575 3.275 1.353
H20 3.285 2.111 0.205
H21 1.060 -2.847 1.917
H22 2.784 -2.421 1.995
H23 1.827 -2.527 3.499
H24 -0.716 -3.757 -0.847
H25 -2.298 -2.976 -2.597
H26 -2.653 -0.488 -2.854
H27 -1.479 2.003 0.825
H28 -2.293 3.320 -0.073
H29 -3.132 1.758 0.153